Calculated conformers (isolated molecules, atoms numbered as in the SMILES, hydrogens last, ±0.4 kJ/mol)

C=C[C@H](SC#N)c1ccc(OC)cc1:

conformer	shape	energy above the lowest (kJ/mol)
1	C1-C2-C3-S4 -107°; C2-C3-S4-C5 60°; C2-C3-C7-C8 -127°; C9-C10-O11-C12 0°	0.00
2	C1-C2-C3-S4 -117°; C2-C3-S4-C5 -65°; C2-C3-C7-C8 -148°; C9-C10-O11-C12 -180°	4.20
3	C1-C2-C3-S4 127°; C2-C3-S4-C5 170°; C2-C3-C7-C8 65°; C9-C10-O11-C12 0°	4.51
4	C1-C2-C3-S4 1°; C2-C3-S4-C5 -70°; C2-C3-C7-C8 40°; C9-C10-O11-C12 180°	4.92
5	C1-C2-C3-S4 -116°; C2-C3-S4-C5 -65°; C2-C3-C7-C8 -147°; C9-C10-O11-C12 -1°	5.44

CC(=O)[C@H]1C[C@H]2C[C@H]2C[C@]1(B(O)O)N(C)C:

conformer	shape	energy above the lowest (kJ/mol)
1	C1-C2-C4-C5 55°; C9-C10-B11-O12 66°; C10-B11-O12-H29 -174°; C10-B11-O13-H30 -3°; C9-C10-N14-C15 -175°; hydrogen bond O13-H···N14 2.19 Å	0.00
2	C1-C2-C4-C5 38°; C9-C10-B11-O12 -25°; C10-B11-O12-H29 -179°; C10-B11-O13-H30 -179°; C9-C10-N14-C15 -178°	21.05
3	C1-C2-C4-C5 179°; C9-C10-B11-O12 170°; C10-B11-O12-H29 -1°; C10-B11-O13-H30 4°; C9-C10-N14-C15 -174°	38.19

CCOc1c2ccccc2cn1[Si](C)(C)C:

conformer	shape	energy above the lowest (kJ/mol)
1	C1-C2-O3-C4 180°; C2-O3-C4-C5 -67°; C11-N12-Si13-C14 4°	0.00
2	C1-C2-O3-C4 -56°; C2-O3-C4-C5 -47°; C11-N12-Si13-C14 -115°	3.34

C#C[C@H]1C[C@H](C(=O)OC)CO1:

conformer	shape	energy above the lowest (kJ/mol)
1	C4-C5-C6-O7 -12°; C5-C6-O8-C9 177°	0.00
2	C4-C5-C6-O7 -2°; C5-C6-O8-C9 179°	0.71
3	C4-C5-C6-O7 -113°; C5-C6-O8-C9 -178°	1.26
4	C4-C5-C6-O7 -20°; C5-C6-O8-C9 176°	1.88
5	C4-C5-C6-O7 127°; C5-C6-O8-C9 -178°	4.11

C#C[C@H]1C[C@@H](C(=O)OC)CO1:

conformer	shape	energy above the lowest (kJ/mol)
1	C4-C5-C6-O7 -6°; C5-C6-O8-C9 -180°	0.00
2	C4-C5-C6-O7 0°; C5-C6-O8-C9 -178°	0.04
3	C4-C5-C6-O7 0°; C5-C6-O8-C9 -179°	0.12
4	C4-C5-C6-O7 139°; C5-C6-O8-C9 -178°	1.77
5	C4-C5-C6-O7 84°; C5-C6-O8-C9 178°	3.29

CO[C@H]1Cc2cncnc2C[C@H]1NO:

conformer	shape	energy above the lowest (kJ/mol)
1	C1-O2-C3-C4 82°; C11-C12-N13-O14 180°; C12-N13-O14-H27 126°	0.00
2	C1-O2-C3-C4 162°; C11-C12-N13-O14 -77°; C12-N13-O14-H27 127°	2.83
3	C1-O2-C3-C4 71°; C11-C12-N13-O14 -74°; C12-N13-O14-H27 125°	3.67
4	C1-O2-C3-C4 77°; C11-C12-N13-O14 -54°; C12-N13-O14-H27 -125°	5.67
5	C1-O2-C3-C4 68°; C11-C12-N13-O14 58°; C12-N13-O14-H27 -125°	9.04